# Bond dissociation enthalpies, calculated (isolated molecules, 298.15 K, some bonds left out, ±2 kJ/mol)

## C=CC1CC(OC)CN1

bond,radicals formed,bond dissociation enthalpy (kJ/mol)
C-H,C=C[C]1CC(OC)CN1 + hydrogen atom ([H]),317.2
C-O,C=CC1CC([O])CN1 + methyl radical ([CH3]),343.5
C-O,C=CC1C[CH]CN1 + methoxy radical (C[O]),352.8
C-H,C=CC1CC(OC)[CH]N1 + hydrogen atom ([H]),371.5
N-H,C=CC1CC(OC)C[N]1 + hydrogen atom ([H]),389.4
C-C,vinyl radical ([CH]=C) + COC1C[CH]NC1,394.0
C-H,C=CC1C[C](OC)CN1 + hydrogen atom ([H]),398.3
C-H,[CH2]OC1CNC(C=C)C1 + hydrogen atom ([H]),398.4
C-H,C=CC1[CH]C(OC)CN1 + hydrogen atom ([H]),412.3
C-H,C=[C]C1CC(OC)CN1 + hydrogen atom ([H]),454.4
C-H,[CH]=CC1CC(OC)CN1 + hydrogen atom ([H]),465.5

## C=CC1CC1NN

bond,radicals formed,bond dissociation enthalpy (kJ/mol)
N-N,C=CC1CC1[NH] + amino radical ([NH2]),257.5
C-N,C=CC1[CH]C1 + [NH]N,321.4
N-H,C=CC1CC1[N]N + hydrogen atom ([H]),336.8
N-H,C=CC1CC1N[NH] + hydrogen atom ([H]),344.7
C-H,C=C[C]1CC1NN + hydrogen atom ([H]),404.5
C-H,C=CC1C[C]1NN + hydrogen atom ([H]),411.7
C-H,C=[C]C1CC1NN + hydrogen atom ([H]),448.6
C-H,C=CC1[CH]C1NN + hydrogen atom ([H]),462.7
C-C,vinyl radical ([CH]=C) + NNC1[CH]C1,464.9
C-H,[CH]=CC1CC1NN + hydrogen atom ([H]),465.8

## C=CC1CC2CCC2S1

bond,radicals formed,bond dissociation enthalpy (kJ/mol)
C-H,C=C[C]1CC2CCC2S1 + hydrogen atom ([H]),331.6
C-C,vinyl radical ([CH]=C) + [CH]1CC2CCC2S1,389.3
C-H,C=CC1CC2CC[C]2S1 + hydrogen atom ([H]),405.6
C-H,C=CC1CC2C[CH]C2S1 + hydrogen atom ([H]),411.7
C-H,C=CC1[CH]C2CCC2S1 + hydrogen atom ([H]),415.2
C-H,C=CC1CC2[CH]CC2S1 + hydrogen atom ([H]),415.9
C-H,C=CC1C[C]2CCC2S1 + hydrogen atom ([H]),421.8
C-H,C=[C]C1CC2CCC2S1 + hydrogen atom ([H]),451.9
C-H,[CH]=CC1CC2CCC2S1 + hydrogen atom ([H]),466.5

## C=CC1CCC(F)CO1

bond,radicals formed,bond dissociation enthalpy (kJ/mol)
C-H,C=C[C]1CCC(F)CO1 + hydrogen atom ([H]),343.0
C-C,vinyl radical ([CH]=C) + FC1CC[CH]OC1,410.5
C-H,C=CC1CC[C](F)CO1 + hydrogen atom ([H]),416.9
C-H,C=CC1C[CH]C(F)CO1 + hydrogen atom ([H]),419.3
C-H,C=CC1[CH]CC(F)CO1 + hydrogen atom ([H]),421.5
C-H,C=[C]C1CCC(F)CO1 + hydrogen atom ([H]),458.4
C-H,[CH]=CC1CCC(F)CO1 + hydrogen atom ([H]),465.7
C-F,C=CC1CC[CH]CO1 + fluorine atom ([F]),480.3

## C=CC1CCC(N)CO1

bond,radicals formed,bond dissociation enthalpy (kJ/mol)
C-H,C=C[C]1CCC(N)CO1 + hydrogen atom ([H]),342.4
C-N,C=CC1CC[CH]CO1 + amino radical ([NH2]),366.9
C-H,C=CC1CC[C](N)CO1 + hydrogen atom ([H]),388.8
C-H,C=CC1CCC(N)[CH]O1 + hydrogen atom ([H]),404.0
C-C,vinyl radical ([CH]=C) + NC1CC[CH]OC1,411.4
C-H,C=CC1C[CH]C(N)CO1 + hydrogen atom ([H]),416.2
C-H,C=CC1[CH]CC(N)CO1 + hydrogen atom ([H]),421.1
N-H,C=CC1CCC([NH])CO1 + hydrogen atom ([H]),421.1
C-H,C=[C]C1CCC(N)CO1 + hydrogen atom ([H]),458.5
C-H,[CH]=CC1CCC(N)CO1 + hydrogen atom ([H]),466.1

## C=CC1CCC1C=NO

bond,radicals formed,bond dissociation enthalpy (kJ/mol)
N-O,C=CC1CCC1C=[N] + hydroxyl radical ([OH]),263.0
C-H,C=CC1CC[C]1C=NO + hydrogen atom ([H]),357.6
C-H,C=C[C]1CCC1C=NO + hydrogen atom ([H]),358.3
O-H,C=CC1CCC1C=N[O] + hydrogen atom ([H]),358.6
C-C,C=CC1[CH]CC1 + [CH]=NO,413.9
C-H,C=CC1[CH]CC1C=NO + hydrogen atom ([H]),426.3
C-H,C=CC1C[CH]C1C=NO + hydrogen atom ([H]),427.8
C-C,vinyl radical ([CH]=C) + ON=CC1[CH]CC1,428.7
C-H,C=CC1CCC1[C]=NO + hydrogen atom ([H]),438.7
C-H,C=[C]C1CCC1C=NO + hydrogen atom ([H]),457.6
C-H,[CH]=CC1CCC1C=NO + hydrogen atom ([H]),469.7

## C=CC1CCCC1NC

bond,radicals formed,bond dissociation enthalpy (kJ/mol)
C-N,C=CC1[CH]CCC1 + C[NH],335.5
C-N,C=CC1CCCC1[NH] + methyl radical ([CH3]),337.6
C-H,C=C[C]1CCCC1NC + hydrogen atom ([H]),341.1
C-H,C=CC1CCC[C]1NC + hydrogen atom ([H]),369.7
C-H,[CH2]NC1CCCC1C=C + hydrogen atom ([H]),381.5
N-H,C=CC1CCCC1[N]C + hydrogen atom ([H]),393.0
C-H,C=CC1C[CH]CC1NC + hydrogen atom ([H]),397.2
C-H,C=CC1CC[CH]C1NC + hydrogen atom ([H]),404.4
C-H,C=CC1[CH]CCC1NC + hydrogen atom ([H]),406.5
C-C,vinyl radical ([CH]=C) + CNC1[CH]CCC1,409.7
C-H,C=[C]C1CCCC1NC + hydrogen atom ([H]),447.1
C-H,[CH]=CC1CCCC1NC + hydrogen atom ([H]),460.5

## C=CC1CCCCNC1

bond,radicals formed,bond dissociation enthalpy (kJ/mol)
C-H,C=C[C]1CCCCNC1 + hydrogen atom ([H]),341.4
C-H,C=CC1[CH]NCCCC1 + hydrogen atom ([H]),379.1
C-H,C=CC1CCC[CH]NC1 + hydrogen atom ([H]),379.8
N-H,C=CC1CCCC[N]C1 + hydrogen atom ([H]),395.0
C-H,C=CC1[CH]CCCNC1 + hydrogen atom ([H]),405.3
C-H,C=CC1C[CH]CCNC1 + hydrogen atom ([H]),406.6
C-H,C=CC1CC[CH]CNC1 + hydrogen atom ([H]),407.4
C-C,vinyl radical ([CH]=C) + [CH]1CCCCNC1,407.9
C-H,C=[C]C1CCCCNC1 + hydrogen atom ([H]),450.9
C-H,[CH]=CC1CCCCNC1 + hydrogen atom ([H]),463.7